# Bonds broken and formed, calculated (isolated molecules, 298.15 K, bond dissociation enthalpies in kJ/mol, ±2 kJ/mol)

C=CC(C)(C)CC(C)=O + BrBr -> CC(=O)Br + C=CC(C)(C)CBr; broken C-C in C=CC(C)(C)CC(C)=O 347.6, Br-Br in BrBr 192.5; formed C-Br in CC(=O)Br 290.0, C-Br in C=CC(C)(C)CBr 301.1; ΔH 540.1 - 591.1 = -51.0 kJ/mol

C=CC(C)(C)CC=O + Br -> C=CC(C)(C)Br + CC=O; broken C-C in C=CC(C)(C)CC=O 272.3, Br-H in Br 364.7; formed C-Br in C=CC(C)(C)Br 234.7, C-H in CC=O 398.6; ΔH 637.0 - 633.3 = 3.7 kJ/mol

C=CC(C)(C)CCl + OO -> CC(C)(C=CO)CCl + O; broken C-H in C=CC(C)(C)CCl 463.3, O-O in OO 209.5; formed C-O in CC(C)(C=CO)CCl 453.8, H-O in O 496.4; ΔH 672.8 - 950.2 = -277.4 kJ/mol